## Geometry and vibrations (calculated, isolated molecules, Å, at the energy minimum)

### O=C(/C=C/O)CCc1ccccc1, C11H12O2

Frequencies (harmonic, cm-1): 25, 37, 56, 101, 123, 165, 220, 226, 333, 360, 395, 411, 496, 502, 516, 552, 579, 629, 710, 713, 764, 782, 799, 855, 863, 922, 960, 981, 982, 989, 1006, 1019, 1033, 1050, 1101, 1147, 1157, 1174, 1199, 1213, 1233, 1243, 1282, 1330, 1338, 1356, 1366, 1381, 1407, 1488, 1492, 1500, 1533, 1632, 1654, 1689, 1713, 3053, 3063, 3104, 3118, 3162, 3163, 3174, 3186, 3195, 3207, 3227, 3808
Zero-point energy: 539.8 kJ/mol
Entropy at 298.15 K (vibrations below 60 cm^-1 counted as 60): 458.3 J/(mol K)
Rotational constants (GHz): 1.012, 0.668, 0.518

25
O=C(/C=C/O)CCc1ccccc1 C11H12O2
C 0.4559 -1.0228 1.7312
H -3.2219 1.0235 -0.2770
C 1.4171 1.2105 -1.2881
C 1.5218 1.1890 1.1907
H -1.5515 -2.3926 -2.2444
H 0.6880 -2.0691 1.9318
C -0.6232 -1.8204 -0.3973
O 1.3002 1.7959 -2.4950
C -1.5597 0.0927 0.7070
H 1.3772 2.9337 -0.0737
H -1.5585 0.7920 1.5334
C 1.7463 -0.3081 1.2993
C -2.4930 0.2260 -0.3159
H 0.1015 -2.6254 -0.4269
C 1.4597 1.8534 -0.1125
H 2.1170 -0.7381 0.3700
H 2.5096 -0.4487 2.0644
C -2.4903 -0.6627 -1.3851
H 1.4512 0.1355 -1.3792
H -3.2149 -0.5596 -2.1802
H 0.1094 -0.5745 2.6621
C -0.6115 -0.9289 0.6762
H 1.2536 2.7498 -2.3805
O 1.3697 1.8398 2.2120
C -1.5537 -1.6909 -1.4221

### O=C(/C=C\O)CCc1ccccc1, C11H12O2

Frequencies (harmonic, cm-1): 15, 30, 48, 99, 121, 188, 280, 327, 358, 372, 391, 411, 498, 528, 568, 629, 679, 712, 747, 765, 779, 786, 861, 914, 925, 934, 957, 985, 989, 1006, 1019, 1023, 1029, 1051, 1099, 1118, 1146, 1173, 1199, 1210, 1221, 1241, 1289, 1331, 1354, 1366, 1375, 1406, 1479, 1488, 1492, 1501, 1534, 1632, 1635, 1654, 1690, 3051, 3057, 3103, 3114, 3165, 3173, 3175, 3186, 3195, 3207, 3220, 3234
Zero-point energy: 541.5 kJ/mol
Entropy at 298.15 K (vibrations below 60 cm^-1 counted as 60): 449.5 J/(mol K)
Rotational constants (GHz): 1.294, 0.539, 0.454

25
O=C(/C=C\O)CCc1ccccc1 C11H12O2
H 2.0685 1.0671 -0.2842
C 1.9232 0.1354 -0.8302
H 1.2766 -3.0225 1.0612
C -2.8494 1.3086 0.3169
H 0.9915 1.0341 -2.5473
C -2.5509 -0.0246 0.0596
C 1.6855 -1.0054 0.1292
C -1.9916 2.3049 -0.1372
C -0.8405 1.9651 -0.8387
O 1.5572 -2.1531 -0.3245
H 0.6310 -0.6770 -2.3365
H -0.1777 2.7444 -1.1944
H -1.1693 -1.3996 -0.8421
C -0.5299 0.6305 -1.1009
H -3.2149 -0.8045 0.4054
O 1.1630 -3.0151 2.0475
H -2.2199 3.3448 0.0507
H -3.7452 1.5703 0.8619
H 2.8358 -0.0881 -1.3848
C 0.7477 0.2695 -1.8094
H 1.2188 -1.5924 3.4718
C 1.5834 -0.7406 1.5440
H 1.6853 0.2639 1.9205
C -1.3997 -0.3604 -0.6454
C 1.3215 -1.7552 2.4069

### O=C(/C=C/O)C[SiH3], C4H8O2Si

Frequencies (harmonic, cm-1): 44, 79, 114, 162, 197, 227, 386, 457, 522, 528, 542, 617, 699, 787, 842, 868, 934, 952, 965, 968, 1013, 1055, 1149, 1166, 1199, 1320, 1332, 1409, 1448, 1667, 1742, 2252, 2259, 2275, 3053, 3124, 3169, 3223, 3811
Zero-point energy: 290.4 kJ/mol
Entropy at 298.15 K (vibrations below 60 cm^-1 counted as 60): 388.6 J/(mol K)
Rotational constants (GHz): 4.160, 1.012, 0.884

15
O=C(/C=C/O)C[SiH3] C4H8O2Si
H -1.6087 0.9875 1.6295
Si -2.1333 -0.9841 0.2658
H -3.5756 -0.7045 0.1344
C 0.2516 0.3967 0.7991
H -1.4534 1.3403 -0.1079
C -1.2313 0.6159 0.6779
C 2.3385 0.1992 -0.4359
H -1.9129 -1.9751 1.3326
C 1.0132 0.3880 -0.4649
H 0.4870 0.5355 -1.4002
H 2.6558 0.2967 -2.3015
O 0.7774 0.2053 1.8810
H -1.6315 -1.5227 -1.0140
H 2.8585 0.0541 0.4999
O 3.1645 0.1672 -1.4958

### O=C(/C=C\O)C[SiH3], C4H8O2Si

Frequencies (harmonic, cm-1): 45, 75, 116, 178, 269, 372, 383, 508, 530, 592, 645, 769, 773, 832, 865, 926, 935, 946, 964, 968, 1026, 1085, 1116, 1167, 1244, 1294, 1411, 1448, 1491, 1638, 1691, 2258, 2263, 2277, 3060, 3128, 3181, 3227, 3249
Zero-point energy: 292.8 kJ/mol
Entropy at 298.15 K (vibrations below 60 cm^-1 counted as 60): 377.2 J/(mol K)
Rotational constants (GHz): 5.061, 1.088, 1.019

15
O=C(/C=C\O)C[SiH3] C4H8O2Si
Si 0.2040 2.1599 0.8756
C -0.4902 -2.4410 0.0729
O -1.5805 -2.5604 -0.6629
C 0.2833 -1.3290 0.1261
H -1.2172 2.4983 0.6918
H 1.8272 0.7973 -0.3634
C -0.0669 -0.1622 -0.6592
O -1.0702 -0.1542 -1.3858
H -1.6809 -1.6918 -1.1295
H 1.1576 -1.3222 0.7569
H 0.7080 1.6328 -1.4680
H 0.3817 1.4487 2.1560
H -0.2572 -3.3290 0.6460
H 1.0165 3.3905 0.8869
C 0.7847 1.0623 -0.5433

### O=C(/C=C\O)Cc1ccc(Cl)cc1, C10H9ClO2

Frequencies (harmonic, cm-1): 23, 28, 40, 101, 151, 215, 270, 297, 356, 366, 382, 413, 419, 500, 533, 624, 642, 711, 725, 774, 793, 827, 844, 874, 913, 916, 964, 967, 986, 1024, 1036, 1111, 1116, 1120, 1139, 1198, 1221, 1249, 1290, 1300, 1317, 1342, 1413, 1439, 1480, 1492, 1531, 1621, 1640, 1646, 1696, 3062, 3123, 3179, 3182, 3185, 3212, 3214, 3226, 3280
Zero-point energy: 441.1 kJ/mol
Entropy at 298.15 K (vibrations below 60 cm^-1 counted as 60): 453.1 J/(mol K)
Rotational constants (GHz): 1.624, 0.294, 0.287

22
O=C(/C=C\O)Cc1ccc(Cl)cc1 C10H9ClO2
H -2.1433 -0.8852 0.1737
C -1.1064 -1.2015 0.0588
Cl 1.7787 2.4335 -3.7789
H -1.2298 0.8221 1.8987
H 1.4244 -1.4211 -0.8717
C -0.5936 0.0164 2.2286
C -0.4013 -0.2931 -0.9190
C 1.5953 0.2759 -2.1651
C 0.9414 1.3876 -2.6827
C -1.0334 0.8274 -1.4505
O 0.3256 -2.0877 1.7448
C -0.3703 1.6722 -2.3348
H -1.0864 -2.2338 -0.2858
H 0.8741 -1.5326 3.2408
H -2.0580 1.0445 -1.1785
H -0.8621 2.5393 -2.7497
O 0.8504 -0.8093 3.9151
H -0.0749 0.9724 4.0679
H 2.6169 0.0726 -2.4492
C -0.4089 -1.1542 1.4002
C 0.9195 -0.5574 -1.2850
C 0.0420 0.1121 3.4221

### O=C(/C=C/O)Cc1ccco1, C8H8O3

Frequencies (harmonic, cm-1): 24, 54, 62, 116, 173, 220, 281, 308, 388, 459, 534, 549, 610, 637, 680, 743, 788, 825, 840, 880, 898, 914, 940, 958, 1014, 1030, 1083, 1114, 1152, 1179, 1203, 1241, 1286, 1314, 1326, 1333, 1415, 1425, 1460, 1548, 1641, 1669, 1750, 3055, 3137, 3180, 3221, 3259, 3269, 3293, 3808
Zero-point energy: 384.5 kJ/mol
Entropy at 298.15 K (vibrations below 60 cm^-1 counted as 60): 424.6 J/(mol K)
Rotational constants (GHz): 1.840, 0.662, 0.541

19
O=C(/C=C/O)Cc1ccco1 C8H8O3
C 1.2639 0.7572 -0.7173
H 2.2540 0.5519 -1.1157
O -3.4336 -0.2316 -1.8745
H -1.8513 -0.7364 -3.0268
C 1.7030 -0.8315 1.3032
C 1.1565 -0.8448 2.6272
H 2.4135 -1.5181 0.8783
H -0.3155 0.6075 3.4697
H 1.1089 1.8381 -0.7030
H 1.3700 -1.5405 3.4186
C 0.2522 0.1364 -1.6750
C -2.1077 -0.2580 -2.0927
C 0.3099 0.2089 2.6933
H -1.4141 0.7141 -0.3449
C -1.1621 0.2369 -1.2834
H -3.6081 0.1972 -1.0315
O 0.2886 0.8802 1.5080
C 1.1475 0.2309 0.6677
O 0.6242 -0.3983 -2.7014